# Conformers, calculated (isolated molecules, atoms numbered as in the SMILES, hydrogens last, from a machine-learned potential, ±0.1 kcal/mol)

## CC(=O)NC[C@H](C=O)CCl

{"conformer": "1", "shape": "C1-C2-N4-C5 175°; C2-N4-C5-C6 -74°; N4-C5-C6-C7 -68°; C5-C6-C7-O8 6°; C5-C6-C9-Cl10 63°", "energy_above_the_lowest_kcal_per_mol": 0.00}
{"conformer": "2", "shape": "C1-C2-N4-C5 176°; C2-N4-C5-C6 -82°; N4-C5-C6-C7 -65°; C5-C6-C7-O8 1°; C5-C6-C9-Cl10 -175°", "energy_above_the_lowest_kcal_per_mol": 1.12}
{"conformer": "3", "shape": "C1-C2-N4-C5 174°; C2-N4-C5-C6 -79°; N4-C5-C6-C7 -64°; C5-C6-C7-O8 -2°; C5-C6-C9-Cl10 -174°", "energy_above_the_lowest_kcal_per_mol": 1.12}
{"conformer": "4", "shape": "C1-C2-N4-C5 180°; C2-N4-C5-C6 100°; N4-C5-C6-C7 58°; C5-C6-C7-O8 4°; C5-C6-C9-Cl10 -76°", "energy_above_the_lowest_kcal_per_mol": 1.67}
{"conformer": "5", "shape": "C1-C2-N4-C5 -177°; C2-N4-C5-C6 76°; N4-C5-C6-C7 -145°; C5-C6-C7-O8 -123°; C5-C6-C9-Cl10 -57°", "energy_above_the_lowest_kcal_per_mol": 1.86}

## CC(=O)NC[C@H](C=O)[S@](C)=O

{"conformer": "1", "shape": "C1-C2-N4-C5 -177°; C2-N4-C5-C6 95°; N4-C5-C6-C7 63°; C5-C6-C7-O8 0°; C5-C6-S9-C10 -70°", "energy_above_the_lowest_kcal_per_mol": 0.00}
{"conformer": "2", "shape": "C1-C2-N4-C5 174°; C2-N4-C5-C6 -76°; N4-C5-C6-C7 -78°; C5-C6-C7-O8 8°; C5-C6-S9-C10 -85°", "energy_above_the_lowest_kcal_per_mol": 1.38}
{"conformer": "3", "shape": "C1-C2-N4-C5 178°; C2-N4-C5-C6 -107°; N4-C5-C6-C7 56°; C5-C6-C7-O8 152°; C5-C6-S9-C10 172°; hydrogen bond N4-H···O11 2.12 Å", "energy_above_the_lowest_kcal_per_mol": 1.63}
{"conformer": "4", "shape": "C1-C2-N4-C5 -174°; C2-N4-C5-C6 77°; N4-C5-C6-C7 -161°; C5-C6-C7-O8 -17°; C5-C6-S9-C10 77°; hydrogen bond N4-H···O11 2.24 Å", "energy_above_the_lowest_kcal_per_mol": 2.11}
{"conformer": "5", "shape": "C1-C2-N4-C5 176°; C2-N4-C5-C6 -79°; N4-C5-C6-C7 78°; C5-C6-C7-O8 -151°; C5-C6-S9-C10 91°", "energy_above_the_lowest_kcal_per_mol": 2.48}

## CC(=O)NC[C@H](C=O)[S@@](C)=O

{"conformer": "1", "shape": "C1-C2-N4-C5 176°; C2-N4-C5-C6 -74°; N4-C5-C6-C7 77°; C5-C6-C7-O8 -141°; C5-C6-S9-C10 -154°", "energy_above_the_lowest_kcal_per_mol": 0.00}
{"conformer": "2", "shape": "C1-C2-N4-C5 -172°; C2-N4-C5-C6 77°; N4-C5-C6-C7 -159°; C5-C6-C7-O8 -137°; C5-C6-S9-C10 -158°; hydrogen bond N4-H···O11 2.18 Å", "energy_above_the_lowest_kcal_per_mol": 0.76}
{"conformer": "3", "shape": "C1-C2-N4-C5 175°; C2-N4-C5-C6 -72°; N4-C5-C6-C7 -72°; C5-C6-C7-O8 5°; C5-C6-S9-C10 -74°", "energy_above_the_lowest_kcal_per_mol": 1.26}
{"conformer": "4", "shape": "C1-C2-N4-C5 174°; C2-N4-C5-C6 -76°; N4-C5-C6-C7 -68°; C5-C6-C7-O8 -3°; C5-C6-S9-C10 66°", "energy_above_the_lowest_kcal_per_mol": 1.88}
{"conformer": "5", "shape": "C1-C2-N4-C5 -177°; C2-N4-C5-C6 72°; N4-C5-C6-C7 -179°; C5-C6-C7-O8 -3°; C5-C6-S9-C10 -99°", "energy_above_the_lowest_kcal_per_mol": 2.20}